## Isomers, calculated (isolated molecules, 298.15 K)

### C16H27ClFNO3 (±1.3 kJ/mol)

{"isomer": "CC[C@H]1[C@H](CCOC=O)[C@]2(F)NCCCC[C@@]2(CCO)[C@@H]1Cl", "relative_enthalpy_kj_per_mol": 11.3}
{"isomer": "CC[C@H]1[C@H](Cl)[C@]2(CCO)CCCCN[C@]2(F)[C@H]1CCOC=O", "relative_enthalpy_kj_per_mol": 7.9}
{"isomer": "CC[C@H]1[C@H](CCOC=O)[C@@]2(F)NCCCC[C@]2(CCO)[C@@H]1Cl", "relative_enthalpy_kj_per_mol": 0.0}
{"isomer": "CC[C@H]1[C@H](CCOC=O)[C@@]2(F)NCCCC[C@@]2(CCO)[C@@H]1Cl", "relative_enthalpy_kj_per_mol": 18.8}

### C13H14O4 (±3 kJ/mol)

{"isomer": "c1ccc(OCOCOCc2ccco2)cc1", "relative_enthalpy_kj_per_mol": 222.2}
{"isomer": "CC(=O)OCOC(=O)/C=C/c1ccc(C)cc1", "relative_enthalpy_kj_per_mol": 18.7}
{"isomer": "COC(=O)c1ccc(C2CC2)cc1C(=O)OC", "relative_enthalpy_kj_per_mol": 96.6}
{"isomer": "C=CO[C@H](/C=C/Oc1ccccc1)OC(C)=O", "relative_enthalpy_kj_per_mol": 191.4}
{"isomer": "CC(=O)O/C(O)=C/C(=O)CCc1ccccc1", "relative_enthalpy_kj_per_mol": 16.5}
{"isomer": "COC(=O)[C@H]1C[C@H](Cc2ccccc2)C(=O)O1", "relative_enthalpy_kj_per_mol": 0.0}

### C6H8O4 (±0.8 kJ/mol)

{"isomer": "CO[C@H]1C[C@@H](C=O)C(=O)O1", "relative_enthalpy_kj_per_mol": 4.0}
{"isomer": "CO[C@H]1C[C@H](C=O)C(=O)O1", "relative_enthalpy_kj_per_mol": 0.0}

### C9H16S2 (±0.9 kJ/mol)

{"isomer": "C1CC[C@H]2CSSCC[C@@H]2C1", "relative_enthalpy_kj_per_mol": 0.0}
{"isomer": "C1CC[C@H]2CSSCC[C@H]2C1", "relative_enthalpy_kj_per_mol": 5.6}

### C6H7NO (±0.8 kJ/mol)

{"isomer": "C=C(/C=C\\C#N)OC", "relative_enthalpy_kj_per_mol": 9.2}
{"isomer": "C=C(/C=C/C#N)OC", "relative_enthalpy_kj_per_mol": 0.0}

### C9H17NO2 (±0.9 kJ/mol)

{"isomer": "C=C(C)C/C(=N/CCOC)OC", "relative_enthalpy_kj_per_mol": 21.4}
{"isomer": "C=C(C)C/C(=N\\CCOC)OC", "relative_enthalpy_kj_per_mol": 0.0}